Computed geometry and vibrations of CC(=O)N[C@H](CN(C)C)N=O, C6H13N3O2 (gas phase, Å, at the energy minimum)

24
CC(=O)N[C@H](CN(C)C)N=O
C 2.634 -2.290 -0.332
C 1.685 -1.481 -1.176
O 1.887 -1.229 -2.349
N 0.571 -1.021 -0.535
C -0.302 -0.111 -1.196
C -1.360 0.395 -0.218
N -0.785 0.769 1.060
C 0.070 1.940 0.931
C -1.842 1.022 2.027
N -1.080 -0.845 -2.260
O -1.435 -0.110 -3.143
H 3.104 -3.041 -0.959
H 3.412 -1.630 0.050
H 2.136 -2.768 0.509
H 0.486 -1.083 0.467
H 0.239 0.690 -1.700
H -1.900 1.222 -0.699
H -2.074 -0.414 -0.044
H 0.903 1.727 0.264
H -0.479 2.808 0.538
H 0.474 2.199 1.908
H -2.488 1.859 1.726
H -1.399 1.261 2.992
H -2.458 0.132 2.139

Vibrational wavenumbers, cm⁻¹: 30, 50, 75, 80, 90, 101, 165, 195, 257, 262, 296, 325, 370, 394, 440, 473, 494, 506, 608, 645, 687, 863, 899, 966, 995, 1021, 1061, 1065, 1070, 1093, 1126, 1173, 1208, 1221, 1272, 1296, 1312, 1319, 1379, 1404, 1408, 1446, 1472, 1477, 1494, 1495, 1497, 1509, 1512, 1520, 1531, 1596, 1756, 2960, 2963, 2970, 3056, 3060, 3079, 3084, 3088, 3130, 3133, 3133, 3166, 3606
Zero-point energy: 528.9 kJ/mol
Entropy at 298.15 K (vibrations below 60 cm^-1 counted as 60): 476.7 J/(mol K)
Rotational constants (GHz): 1.356, 0.754, 0.551